A distorted molecule: computed positions (Å) and forces (eV/Å, ±0.009); atoms in the order of the SMILES, hydrogens last

# CC(=O)CC[C@@H](OC(C)=O)c1ccncc1

Energy above the relaxed shape: 0.655 eV

C1: at (-1.906, 3.785, 0.890); force (-0.614, 0.823, -2.432)
C2: at (-0.782, 2.927, 0.447); force (2.620, -0.437, 0.109)
O3: at (0.323, 2.935, 1.002); force (-1.455, 0.221, -0.315)
C4: at (-0.947, 2.031, -0.761); force (-0.901, 0.956, -1.604)
C5: at (0.178, 1.067, -1.033); force (-0.527, -1.635, -1.042)
C6: at (0.217, -0.067, -0.035); force (-1.694, 1.243, 2.406)
O7: at (-0.996, -0.827, -0.169); force (-0.841, -0.142, -1.110)
C8: at (-1.420, -1.591, 0.850); force (2.469, 0.836, 2.576)
C9: at (-2.644, -2.366, 0.546); force (-0.713, 0.242, -1.072)
O10: at (-0.796, -1.600, 1.923); force (-1.556, -0.314, -1.970)
C11: at (1.369, -0.909, -0.165); force (2.551, -2.965, -0.969)
C12: at (1.403, -2.047, -1.040); force (-1.784, 1.613, -0.203)
C13: at (2.555, -2.767, -1.225); force (0.604, 0.100, 1.000)
N14: at (3.690, -2.504, -0.538); force (-0.142, 0.095, -0.696)
C15: at (3.678, -1.438, 0.262); force (1.412, -1.060, 0.634)
C16: at (2.559, -0.680, 0.519); force (-0.505, 1.460, 0.415)
H17: at (-1.586, 4.526, 1.585); force (0.170, 0.332, 0.546)
H18: at (-2.383, 4.295, -0.028); force (0.731, -0.710, 1.345)
H19: at (-2.655, 3.140, 1.275); force (-0.826, -0.438, 0.617)
H20: at (-1.048, 2.688, -1.677); force (0.143, -0.272, 0.986)
H21: at (-1.929, 1.551, -0.745); force (0.109, -0.247, 0.203)
H22: at (1.137, 1.530, -0.987); force (0.607, 0.602, 0.032)
H23: at (0.110, 0.565, -2.055); force (-0.163, 0.894, 1.077)
H24: at (0.196, 0.358, 1.003); force (0.154, -0.267, -0.837)
H25: at (-3.021, -2.814, 1.450); force (-0.080, -0.102, 0.128)
H26: at (-3.417, -1.717, 0.063); force (0.645, -0.474, 0.494)
H27: at (-2.397, -3.139, -0.196); force (-0.059, 0.158, 0.303)
H28: at (0.474, -2.257, -1.618); force (0.908, -0.065, 0.463)
H29: at (2.581, -3.618, -1.877); force (0.021, -0.207, -0.209)
H30: at (4.646, -1.277, 0.807); force (-1.154, 0.084, -0.535)
H31: at (2.639, 0.145, 1.239); force (-0.132, -0.323, -0.337)